**Electron affinities of radicals (calculated, isolated molecules, 298.15 K, machine-learned potential, ±0.02 eV)**

| radical | anion | electron affinity (eV) |
| --- | --- | --- |
| [O]C(CCl)CCc1ccccc1 | [O-]C(CCl)CCc1ccccc1 | 2.712 |
| [O]C(CCl)CCl | [O-]C(CCl)CCl | 2.798 |
| OC(C[S])CCl | OC(C[S-])CCl | 2.706 |
| OC(C[S])Cc1ccccc1 | OC(C[S-])Cc1ccccc1 | 2.591 |
| [O]C(Cc1ccccc1)C(F)F | [O-]C(Cc1ccccc1)C(F)F | 2.717 |
| [O]C(Cc1ccccc1)C1CC1 | [O-]C(Cc1ccccc1)C1CC1 | 2.319 |
| [O]C(Cc1ccccc1)CC1CC1 | [O-]C(Cc1ccccc1)CC1CC1 | 2.256 |
| [O]C(Cc1ccccc1)Cc1ccc(Cl)cc1 | [O-]C(Cc1ccccc1)Cc1ccc(Cl)cc1 | 2.582 |
| OC(Cl)C[S] | OC(Cl)C[S-] | 2.766 |
| [O]C(F)CCF | [O-]C(F)CCF | 2.934 |
| [O]C(F)Cc1ccco1 | [O-]C(F)Cc1ccco1 | 2.918 |
| [O]C(O)CC(F)(F)F | [O-]C(O)CC(F)(F)F | 2.899 |